Geometry (computed, gas phase, Å, at the energy minimum):

**O=C(O)[C@@H]1CCC(=O)[C@H](Cc2ccccc2)C1, C14H16O3**

Rotational constants (GHz): 0.651, 0.291, 0.225

33
O=C(O)[C@@H]1CCC(=O)[C@H](Cc2ccccc2)C1 C14H16O3
O -2.9242 2.0690 0.5905
C -3.0819 1.1700 -0.1927
O -4.1221 1.1317 -1.0535
C -2.2027 -0.0451 -0.3338
C -2.9209 -1.2680 0.2492
C -2.0451 -2.5148 0.1184
C -0.6816 -2.2804 0.7284
O -0.2223 -3.0063 1.5822
C 0.0506 -1.0554 0.2107
C 1.3995 -0.8673 0.9019
C 2.2105 0.2313 0.2725
C 2.2914 1.4958 0.8533
C 3.0171 2.5158 0.2457
C 3.6729 2.2839 -0.9573
C 3.6007 1.0256 -1.5469
C 2.8757 0.0105 -0.9349
C -0.8589 0.1717 0.3467
H -4.6455 1.9246 -0.8819
H -2.0566 -0.2143 -1.4045
H -3.8735 -1.4232 -0.2549
H -3.1335 -1.0812 1.3049
H -1.9060 -2.7433 -0.9424
H -2.4980 -3.3780 0.6006
H 0.2189 -1.2277 -0.8604
H 1.9459 -1.8095 0.8619
H 1.2274 -0.6527 1.9575
H 1.7848 1.6817 1.7918
H 3.0711 3.4887 0.7138
H 4.2399 3.0736 -1.4291
H 4.1166 0.8331 -2.4772
H 2.8339 -0.9704 -1.3930
H -0.3591 1.0446 -0.0728
H -1.0253 0.3862 1.4056

**O/N=C/[C@@H]1CC[C@@H]2CC[C@@H](/N=C/C[C@@]3(S)CCOC3)O[C@H]2C1, C16H26N2O3S**

Rotational constants (GHz): 0.538, 0.101, 0.092

48
O/N=C/[C@@H]1CC[C@@H]2CC[C@@H](/N=C/C[C@@]3(S)CCOC3)O[C@H]2C1 C16H26N2O3S
O 1.8325 -1.5107 5.3800
N 1.6126 -1.7946 4.0218
C 2.5704 -2.4847 3.5486
C 2.5796 -2.9523 2.1238
C 3.9039 -2.5612 1.4502
C 3.9589 -1.0694 1.1387
C 2.7863 -0.6592 0.2569
C 2.7901 0.8182 -0.1102
C 1.5310 1.1722 -0.8941
C 0.2923 0.7038 -0.1438
N -0.8850 1.0504 -0.8958
C -1.6960 0.1348 -1.2346
C -2.9467 0.3957 -2.0180
C -3.2836 1.8364 -2.3958
S -2.0768 2.5679 -3.5365
C -4.6693 1.8761 -3.0644
C -5.6373 2.0570 -1.8792
O -4.8341 2.2472 -0.7156
C -3.5647 2.6958 -1.1622
O 0.3662 -0.6832 0.1256
C 1.4778 -0.9977 0.9579
C 1.3830 -2.4703 1.3020
H 1.0512 -1.0058 5.6149
H 3.4052 -2.7620 4.1916
H 2.5438 -4.0456 2.1703
H 3.9974 -3.1249 0.5189
H 4.7428 -2.8540 2.0848
H 3.9283 -0.4928 2.0690
H 4.9006 -0.8222 0.6450
H 2.8169 -1.2507 -0.6670
H 3.6829 1.0678 -0.6862
H 2.8275 1.4112 0.8097
H 1.5360 0.6757 -1.8675
H 1.4560 2.2462 -1.0655
H 0.2246 1.2415 0.8126
H -1.5201 -0.9054 -0.9599
H -2.9000 -0.2080 -2.9288
H -3.7795 -0.0069 -1.4300
H -1.0284 2.4382 -2.7138
H -4.7297 2.7268 -3.7423
H -4.8666 0.9716 -3.6368
H -6.2829 2.9248 -2.0302
H -6.2646 1.1848 -1.7047
H -2.8478 2.5577 -0.3598
H -3.5978 3.7506 -1.4543
H 1.4068 -0.4016 1.8771
H 0.4513 -2.6587 1.8336
H 1.3547 -3.0304 0.3643

**O/N=C/[C@@H]1CC[C@@H]2CC[C@H](/N=C/C[C@]3(S)CCOC3)O[C@@H]2C1, C16H26N2O3S**

Rotational constants (GHz): 0.368, 0.124, 0.100

48
O/N=C/[C@@H]1CC[C@@H]2CC[C@H](/N=C/C[C@]3(S)CCOC3)O[C@@H]2C1 C16H26N2O3S
O 3.1195 4.8522 1.8794
N 2.9740 3.6128 1.2340
C 2.8574 3.7775 -0.0220
C 2.6721 2.6209 -0.9507
C 1.3622 2.7549 -1.7288
C 1.3311 1.7533 -2.8854
C 2.0341 0.4208 -2.5605
C 1.3659 -0.7607 -3.2639
C 0.0086 -1.0726 -2.6390
C 0.1292 -1.1899 -1.1273
N -1.1683 -1.4501 -0.5636
C -1.6442 -0.6369 0.2891
C -2.9794 -0.9033 0.9126
C -2.8618 -1.5533 2.2920
S -2.0124 -0.4693 3.4984
C -2.2421 -2.9517 2.2694
C -2.7837 -3.5750 3.5460
O -4.0594 -2.9671 3.7745
C -4.2326 -1.8713 2.8927
O 0.7316 -0.0304 -0.5781
C 2.0653 0.1475 -1.0610
C 2.7193 1.2634 -0.2484
H 3.1867 4.5984 2.8021
H 2.8791 4.7835 -0.4390
H 3.4890 2.6780 -1.6812
H 1.2417 3.7705 -2.1093
H 0.5367 2.5644 -1.0408
H 1.8175 2.1902 -3.7598
H 0.2952 1.5701 -3.1701
H 3.0757 0.4812 -2.8895
H 2.0105 -1.6400 -3.1768
H 1.2516 -0.5536 -4.3294
H -0.7141 -0.2828 -2.8506
H -0.4013 -2.0017 -3.0333
H 0.7601 -2.0557 -0.8789
H -1.0930 0.2455 0.6107
H -3.5347 0.0318 1.0091
H -3.5347 -1.5810 0.2619
H -0.8063 -0.4955 2.9177
H -2.6138 -3.4798 1.3890
H -1.1554 -2.9401 2.2256
H -2.9226 -4.6516 3.4633
H -2.1357 -3.3618 4.3971
H -4.9194 -2.1439 2.0839
H -4.6601 -1.0338 3.4454
H 2.6088 -0.7909 -0.8870
H 2.1988 1.3272 0.7063
H 3.7532 0.9995 -0.0255